**Electron affinities of radicals, computed (isolated molecules, 298.15 K, ±2 kJ/mol)**

radical: anion; electron affinity (kJ/mol)
[NH]c1nnc[nH]1: [NH-]c1nnc[nH]1; 188
CS(=O)(=O)c1cc([NH])n[nH]1: CS(=O)(=O)c1cc([NH-])n[nH]1; 190
[CH2]C(=O)Nc1cccnn1: [CH2-]C(=O)Nc1cccnn1; 215
[N-]=[N+]=CC(=O)[CH]Br: [N-]=[N+]=CC(=O)[CH-]Br; 216
NC1=NN=C[N]1: Nc1nnc[n-]1; 251
[CH2]S(=O)(=O)c1cc(N)n[nH]1: [CH2-]S(=O)(=O)c1cc(N)n[nH]1; 253
CS(=O)(=O)C1=CC(N)=N[N]1: CS(=O)(=O)c1cc(N)n[n-]1; 298
CC(=O)[N]c1cccnn1: CC(=O)[N-]c1cccnn1; 312
[C]#CC1CN(C(=O)OC)CCO1: [C-]#CC1CN(C(=O)OC)CCO1; 331
[NH]C(=O)c1cc(C=O)on1: [NH-]C(=O)c1cc(C=O)on1; 345